Proton affinities (computed, isolated molecules, 298.15 K, machine-learned potential, ±1.8 kJ/mol)

CC(=O)CC(=O)CC#N:

| ion formed | atom | proton affinity (kJ/mol) |
| --- | --- | --- |
| CC(=[OH+])CC(=O)CC#N | O | 825.0 |
| CC(=O)CC(=O)CC#[NH+] | N | 796.6 |

N#CC(=O)C(=O)[SiH3]:

| ion formed | atom | proton affinity (kJ/mol) |
| --- | --- | --- |
| [NH+]#CC(=O)C(=O)[SiH3] | N | 747.0 |
| N#CC(=O)C(=[OH+])[SiH3] | O | 719.6 |
| N#CC(=[OH+])C(=O)[SiH3] | O | 700.4 |

CSCNC(=O)CCl:

| ion formed | atom | proton affinity (kJ/mol) |
| --- | --- | --- |
| CSCNC(=[OH+])CCl | O | 858.5 |
| C[SH+]CNC(=O)CCl | S | 837.4 |

N#CCCCCO:

| ion formed | atom | proton affinity (kJ/mol) |
| --- | --- | --- |
| N#CCCCC[OH2+] | O | 827.3 |
| [NH+]#CCCCCO | N | 826.1 |

CC(O)C(O)[SiH3]:

| ion formed | atom | proton affinity (kJ/mol) |
| --- | --- | --- |
| CC([OH2+])C(O)[SiH3] | O | 825.5 |
| CC(O)C([OH2+])[SiH3] | O | 822.8 |

FCC1COO1:

| ion formed | atom | proton affinity (kJ/mol) |
| --- | --- | --- |
| FCC1C[OH+]O1 | O | 750.2 |
| FCC1CO[OH+]1 | O | 745.1 |

C=CCCC(Br)OC:

| ion formed | atom | proton affinity (kJ/mol) |
| --- | --- | --- |
| C=CCCC(Br)[OH+]C | O | 798.9 |

CN(C=O)CO:

| ion formed | atom | proton affinity (kJ/mol) |
| --- | --- | --- |
| CN(C=[OH+])CO | O | 874.0 |